**Bonds broken and formed, calculated (gas phase, 298.15 K, bond dissociation enthalpies in kcal/mol, ±0.5 kcal/mol)**

COCCC(C#N)CCl + Cl (hydrogen chloride) → ClCl (chlorine) + COCCC(C)C#N: ΔH 26.4 kcal/mol
  broken: Cl-C in COCCC(C#N)CCl 84.2, Cl-H in Cl (hydrogen chloride) 103.0
  formed: Cl-Cl in ClCl (chlorine) 57.8, C-H in COCCC(C)C#N 103.0

CC(=O)OCC(=O)C=CCCl + [H][H] (hydrogen) → COC(C)=O (methyl acetate) + O=CC=CCCl: ΔH -3.9 kcal/mol
  broken: C-C in CC(=O)OCC(=O)C=CCCl 81.9, H-H in [H][H] (hydrogen) 104.1
  formed: C-H in COC(C)=O (methyl acetate) 99.4, C-H in O=CC=CCCl 90.5